Conformers (computed, gas phase, atoms numbered as in the SMILES, hydrogens last, machine-learned potential, ±0.4 kJ/mol):

C1CC[C@@H]2CC[C@H](S[C@]34CSCC[C@H]3C4)CC[C@@H]2C1

conformer: shape | energy above the lowest (kJ/mol)
1: C6-C7-S8-C9 168°; C7-S8-C9-C10 85° | 0.00
2: C6-C7-S8-C9 -178°; C7-S8-C9-C10 -65° | 2.66
3: C6-C7-S8-C9 171°; C7-S8-C9-C10 -63° | 3.98
4: C6-C7-S8-C9 58°; C7-S8-C9-C10 -94° | 6.11
5: C6-C7-S8-C9 95°; C7-S8-C9-C10 -76° | 6.56

C1CC[C@H]2CC[C@@H](SCC3CCCC3)[C@@H]2CC1

1: C6-C7-S8-C9 -70°; C7-S8-C9-C10 -64°; S8-C9-C10-C11 -175° | 0.00
2: C6-C7-S8-C9 -75°; C7-S8-C9-C10 -178°; S8-C9-C10-C11 177° | 0.86
3: C6-C7-S8-C9 58°; C7-S8-C9-C10 133°; S8-C9-C10-C11 -70° | 1.79
4: C6-C7-S8-C9 -178°; C7-S8-C9-C10 177°; S8-C9-C10-C11 64° | 2.09
5: C6-C7-S8-C9 -180°; C7-S8-C9-C10 179°; S8-C9-C10-C11 178° | 2.46